Electron affinities of radicals (calculated, gas phase, 298.15 K, from a machine-learned potential, ±0.5 kcal/mol):

{"radical": "Cc1nc(C[NH])c(N)o1", "anion": "Cc1nc(C[NH-])c(N)o1", "electron_affinity_kcal_per_mol": 30.3}
{"radical": "Cc1nc(CN)c([NH])o1", "anion": "Cc1nc(CN)c([NH-])o1", "electron_affinity_kcal_per_mol": 35.0}